Computed reaction energies (gas phase, 298.15 K, ±4 kJ/mol)

reaction: type, reaction enthalpy (kJ/mol), ΔG (kJ/mol)
N#Cc1ccc(-c2cc(=O)[nH]c(=O)[nH]2)cc1 + C = C#N + Cc1ccc(-c2cc(=O)[nH]c(=O)[nH]2)cc1: exchange of groups with methane, 26.9, 22.1
N#Cc1ccc(-c2cc(=O)[nH]c(=O)[nH]2)cc1 + O = NC(=O)c1ccc(-c2cc(=O)[nH]c(=O)[nH]2)cc1: addition of water to the C≡N bond, -78.0, -29.9
N#Cc1ccc(-c2cc(=O)[nH]c(=O)[nH]2)cc1 + O[N+](=O)[O-] = N#Cc1ccc(-c2cc(=O)[nH]c(=O)[nH]2)c([N+](=O)[O-])c1 + O: nitration of the aromatic ring with nitric acid, -89.1, -82.6
N#Cc1ccc(-c2cc(=O)[nH]c(=O)[nH]2)cc1 + ClCl = N#Cc1ccc(-c2[nH]c(=O)[nH]c(=O)c2Cl)cc1 + Cl: chlorination of the aromatic ring, -97.5, -95.0
N#Cc1ccc(-c2cc(=O)[nH]c(=O)[nH]2)cc1 + ClCl = N#Cc1ccc(-c2cc(=O)[nH]c(=O)[nH]2)cc1Cl + Cl: chlorination of the aromatic ring, -111.0, -108.0
N#Cc1ccc(-c2cc(=O)[nH]c(=O)[nH]2)cc1 + O[N+](=O)[O-] = N#Cc1ccc(-c2[nH]c(=O)[nH]c(=O)c2[N+](=O)[O-])cc1 + O: nitration of the aromatic ring with nitric acid, -78.6, -73.4
NC(=O)c1cc(=O)[nH]c(=O)[nH]1 + O = N + O=C(O)c1cc(=O)[nH]c(=O)[nH]1: hydrolysis of the C(=O)-N bond, 11.5, 12.9
NC(=O)c1cc(=O)[nH]c(=O)[nH]1 + ClCl = NC(=O)c1[nH]c(=O)[nH]c(=O)c1Cl + Cl: chlorination of the aromatic ring, -101.5, -97.6
NC(=O)c1cc(=O)[nH]c(=O)[nH]1 + O[N+](=O)[O-] = NC(=O)c1[nH]c(=O)[nH]c(=O)c1[N+](=O)[O-] + O: nitration of the aromatic ring with nitric acid, -79.2, -71.2
NC(=O)c1cc(=O)[nH]c(=O)[nH]1 + C = Cc1cc(=O)[nH]c(=O)[nH]1 + NC=O: exchange of groups with methane, 24.6, 14.1